Electron affinities of radicals (calculated, isolated molecules, 298.15 K, ±1.9 kJ/mol):

| radical | anion | electron affinity (kJ/mol) |
| --- | --- | --- |
| [NH]CCNC[N+](=O)[O-] | [NH-]CCNC[N+](=O)[O-] | 129.7 |